One bond to hydrogen stretched or pressed, calculated positions (Å) and forces (eV/Å, ±0.009). Atoms in the order of the SMILES, hydrogens last

molecule	bond	relaxed length (Å)	length (Å)	force on H, away from its neighbour (eV/Å)	energy above the relaxed shape (eV)
O/N=C/c1ccccc1	C8–H15	1.080	0.993	3.922	0.156

# O/N=C/c1ccccc1

atom x y z Fx Fy Fz
O1 2.904 -0.375 2.525 -0.008 0.001 -0.008
N2 2.203 -0.482 1.319 -0.030 0.019 0.022
C3 1.044 0.044 1.432 0.047 -0.015 -0.006
C4 0.109 0.062 0.308 -0.031 0.011 0.033
C5 0.435 -0.477 -0.941 -0.006 0.014 -0.007
C6 -0.486 -0.440 -1.975 0.002 -0.004 -0.040
C7 -1.743 0.131 -1.781 0.070 -0.029 0.040
C8 -2.074 0.667 -0.543 3.416 -1.551 -0.558
C9 -1.149 0.633 0.496 0.053 -0.038 -0.043
H10 3.739 -0.800 2.319 0.008 -0.003 -0.004
H11 0.738 0.488 2.377 0.005 -0.006 -0.006
H12 1.411 -0.916 -1.086 0.012 -0.014 -0.001
H13 -0.227 -0.856 -2.939 0.000 0.000 0.018
H14 -2.458 0.156 -2.590 -0.006 0.003 -0.007
H15 -2.967 1.076 -0.397 -3.529 1.614 0.572
H16 -1.404 1.052 1.461 -0.003 -0.003 -0.003